Bond lengths and angles (calculated, isolated molecules, atoms numbered as in the SMILES, hydrogens last)

**C=C[C@@]1(/N=C\c2ccc3c(c2)NCC3)CCCCCN1**

bond     length (Å)
C1=C2    1.332
C2-C3    1.509
C3-N4    1.488
N4=C5    1.272
C5-C6    1.491
C6:C7    1.395
C7:C8    1.397
C8:C9    1.381
C9:C10   1.399
C10:C11  1.387
C10-N12  1.397
N12-C13  1.471
C13-C14  1.536
C3-C15   1.540
C15-C16  1.524
C16-C17  1.540
C17-C18  1.524
C18-C19  1.548
C19-N20  1.458
N20-C3   1.442
C11:C6   1.401
C14-C9   1.507

angle       value (degrees)
C1-C2-C3    125.3
C2-C3-N4    106.1
C2-C3-C15   109.2
C2-C3-N20   110.9
N4-C3-C15   103.2
N4-C3-N20   118.4
C15-C3-N20  108.5
C3-N4-C5    124.5
N4-C5-C6    131.5
C5-C6-C7    118.7
C5-C6-C11   120.8
C7-C6-C11   120.4
C6-C7-C8    120.5
C7-C8-C9    119.2

**O=[N+]([O-])c1nnc(CS)o1**

bond    length (Å)
O1=N2   1.215
N2-O3   1.220
N2-C4   1.450
C4:N5   1.282
N5:N6   1.397
N6:C7   1.294
C7-C8   1.476
C8-S9   1.817
C7:O10  1.358
O10:C4  1.338

angle      value (degrees)
O1-N2-O3   127.5
O1-N2-C4   116.3
O3-N2-C4   116.2
N2-C4-N5   126.8
N2-C4-O10  117.6
N5-C4-O10  115.6
C4-N5-N6   104.3
N5-N6-C7   106.4
N6-C7-C8   127.8
N6-C7-O10  112.8
C8-C7-O10  119.3
C7-C8-S9   112.1
C7-O10-C4  100.9

**C[Si](C)(C)c1ccccc1NO**

bond     length (Å)
C1-Si2   1.866
Si2-C3   1.877
Si2-C4   1.868
Si2-C5   1.880
C5:C6    1.399
C6:C7    1.392
C7:C8    1.387
C8:C9    1.391
C9:C10   1.390
C10-N11  1.422
N11-O12  1.422
C10:C5   1.409

angle       value (degrees)
C1-Si2-C3   109.4
C1-Si2-C4   109.6
C1-Si2-C5   110.0
C3-Si2-C4   107.9
C3-Si2-C5   111.4
C4-Si2-C5   108.5
Si2-C5-C6   119.3
Si2-C5-C10  123.7
C6-C5-C10   116.9
C5-C6-C7    122.2
C6-C7-C8    119.2
C7-C8-C9    120.4
C8-C9-C10   119.6
C9-C10-N11  121.3

**C[Si](C)(C)[C@@H](Cl)C[N+](=O)[O-]**

bond    length (Å)
C1-Si2  1.862
Si2-C3  1.868
Si2-C4  1.858
Si2-C5  1.903
C5-Cl6  1.800
C5-C7   1.504
C7-N8   1.505
N8=O9   1.219
N8-O10  1.219

angle       value (degrees)
C1-Si2-C3   110.8
C1-Si2-C4   111.7
C1-Si2-C5   108.7
C3-Si2-C4   110.7
C3-Si2-C5   106.9
C4-Si2-C5   107.8
Si2-C5-Cl6  108.9
Si2-C5-C7   113.7
Cl6-C5-C7   109.0
C5-C7-N8    112.0
C7-N8-O9    117.1
C7-N8-O10   117.2
O9-N8-O10   125.7

**CS[C@@H]1CCCC[C@@H]2CCOC[C@@H]2C1**

bond     length (Å)
C1-S2    1.800
S2-C3    1.821
C3-C4    1.533
C4-C5    1.537
C5-C6    1.535
C6-C7    1.526
C7-C8    1.524
C8-C9    1.531
C9-C10   1.517
C10-O11  1.417
O11-C12  1.413
C12-C13  1.525
C13-C14  1.540
C14-C3   1.528
C13-C8   1.538

angle        value (degrees)
C1-S2-C3     101.0
S2-C3-C4     105.5
S2-C3-C14    111.0
C4-C3-C14    116.3
C3-C4-C5     115.6
C4-C5-C6     115.9
C5-C6-C7     117.9
C6-C7-C8     117.5
C7-C8-C9     109.4
C7-C8-C13    114.7
C9-C8-C13    109.4
C8-C9-C10    111.8
C9-C10-O11   111.2
C10-O11-C12  110.3